**Computed bond dissociation enthalpy by substituent (gas phase, 298.15 K, from a machine-learned potential, ±0.5 kcal/mol)**

substituent: molecule | product | bond dissociation enthalpy (kcal/mol)
- cyano: C=CCCCCCC#N | C=C[CH]CCCCC#N + [H] | 85.2
- methylthio: C=CCCCCCSC | C=C[CH]CCCCSC + [H] | 85.5
- acetyl: C=CCCCCCC(C)=O | C=C[CH]CCCCC(C)=O + [H] | 85.3
- acetamido: C=CCCCCCNC(C)=O | C=C[CH]CCCCNC(C)=O + [H] | 85.1
- carboxy: C=CCCCCCC(=O)O | C=C[CH]CCCCC(=O)O + [H] | 85.7
- vinyl: C=CCCCCCC=C | C=C[CH]CCCCC=C + [H] | 85.2
- benzyl: C=CCCCCCCc1ccccc1 | C=C[CH]CCCCCc1ccccc1 + [H] | 85.5
- fluoro: C=CCCCCCF | C=C[CH]CCCCF + [H] | 85.5
- methoxy: C=CCCCCCOC | C=C[CH]CCCCOC + [H] | 85.6
- mercapto: C=CCCCCCS | C=C[CH]CCCCS + [H] | 85.4
- nitro: C=CCCCCC[N+](=O)[O-] | C=C[CH]CCCC[N+](=O)[O-] + [H] | 85.6
- methyl: C=CCCCCCC | C=C[CH]CCCCC + [H] | 86.1